**Vibrations, calculated (gas phase, harmonic)**

CC(C)[C@]12CNC[C@H]1CCCC[C@@H]2OC(F)(F)F, C13H22F3NO

Harmonic vibrations (cm^-1): 32, 60, 87, 109, 133, 159, 184, 195, 216, 228, 241, 247, 257, 276, 305, 315, 337, 360, 392, 419, 450, 463, 468, 480, 547, 577, 590, 627, 640, 681, 701, 725, 800, 842, 847, 870, 873, 876, 906, 932, 938, 965, 967, 972, 993, 1008, 1027, 1048, 1059, 1082, 1094, 1124, 1137, 1139, 1160, 1172, 1178, 1183, 1208, 1230, 1240, 1257, 1271, 1288, 1304, 1307, 1312, 1331, 1351, 1357, 1370, 1376, 1382, 1386, 1392, 1407, 1411, 1413, 1416, 1428, 1436, 1471, 1488, 1493, 1496, 1499, 1504, 1507, 1510, 1516, 1519, 1525, 2977, 3015, 3027, 3034, 3043, 3044, 3046, 3047, 3052, 3056, 3065, 3067, 3075, 3094, 3104, 3107, 3110, 3111, 3119, 3136, 3147, 3498
Zero-point energy: 218.8 kcal/mol
Entropy at 298.15 K (vibrations below 60 cm^-1 counted as 60): 537.8 J/(mol K)
Rotational constants (GHz): 0.600, 0.369, 0.297

CC(C)[C@]12CNC[C@@H]1CCCC[C@@H]2OC(F)(F)F, C13H22F3NO

Harmonic vibrations (cm^-1): 37, 77, 80, 104, 121, 138, 158, 185, 196, 209, 233, 254, 264, 271, 299, 319, 326, 362, 389, 409, 423, 466, 484, 495, 515, 550, 584, 622, 629, 654, 681, 712, 802, 819, 832, 856, 884, 922, 932, 939, 940, 958, 977, 982, 1012, 1024, 1056, 1062, 1078, 1080, 1115, 1125, 1138, 1150, 1159, 1170, 1182, 1190, 1210, 1230, 1238, 1253, 1261, 1272, 1288, 1314, 1318, 1324, 1342, 1353, 1366, 1374, 1385, 1386, 1388, 1397, 1402, 1413, 1420, 1432, 1445, 1456, 1487, 1494, 1497, 1499, 1503, 1511, 1516, 1516, 1532, 1545, 3002, 3007, 3014, 3025, 3027, 3035, 3042, 3045, 3046, 3048, 3055, 3058, 3068, 3076, 3077, 3084, 3108, 3109, 3118, 3141, 3145, 3574
Zero-point energy: 218.6 kcal/mol
Entropy at 298.15 K (vibrations below 60 cm^-1 counted as 60): 543.5 J/(mol K)
Rotational constants (GHz): 0.599, 0.327, 0.288

CC(C)[C@]12CNCC[C@H]1CC[C@H]1SCCCC[C@@H]1O2, C16H29NOS

Harmonic vibrations (cm^-1): 23, 37, 60, 112, 122, 149, 175, 196, 197, 216, 232, 242, 252, 262, 294, 306, 317, 342, 361, 376, 396, 425, 439, 446, 456, 468, 480, 515, 546, 574, 590, 654, 685, 716, 753, 803, 816, 825, 846, 864, 871, 897, 902, 915, 922, 937, 958, 968, 976, 989, 1002, 1022, 1028, 1053, 1068, 1077, 1092, 1096, 1103, 1125, 1128, 1145, 1157, 1161, 1173, 1176, 1185, 1200, 1222, 1227, 1239, 1247, 1258, 1274, 1276, 1284, 1296, 1315, 1335, 1339, 1342, 1350, 1354, 1359, 1373, 1378, 1380, 1388, 1396, 1397, 1401, 1407, 1411, 1414, 1427, 1462, 1476, 1484, 1488, 1489, 1494, 1498, 1500, 1500, 1506, 1512, 1516, 1520, 1537, 2947, 2964, 3018, 3020, 3023, 3033, 3034, 3036, 3037, 3040, 3042, 3046, 3047, 3056, 3065, 3072, 3079, 3081, 3087, 3091, 3095, 3095, 3102, 3106, 3111, 3115, 3122, 3129, 3535
Zero-point energy: 274.7 kcal/mol
Entropy at 298.15 K (vibrations below 60 cm^-1 counted as 60): 565.8 J/(mol K)
Rotational constants (GHz): 0.605, 0.248, 0.211

CC(C)[C@]12CNCC[C@H]1CC[C@@H]1SCCCC[C@H]1O2, C16H29NOS

Harmonic vibrations (cm^-1): 54, 59, 68, 108, 136, 143, 188, 194, 210, 221, 224, 253, 257, 275, 279, 300, 332, 338, 351, 366, 374, 418, 424, 438, 448, 470, 499, 522, 538, 566, 572, 662, 701, 709, 751, 774, 797, 826, 828, 850, 873, 894, 907, 927, 931, 937, 948, 966, 977, 986, 1011, 1021, 1034, 1047, 1056, 1072, 1080, 1090, 1098, 1116, 1131, 1136, 1153, 1159, 1174, 1188, 1200, 1203, 1215, 1218, 1233, 1238, 1266, 1283, 1286, 1293, 1312, 1324, 1331, 1337, 1348, 1349, 1356, 1360, 1375, 1381, 1385, 1389, 1393, 1397, 1399, 1403, 1405, 1411, 1422, 1468, 1481, 1485, 1488, 1493, 1495, 1498, 1499, 1500, 1502, 1503, 1514, 1520, 1529, 3009, 3022, 3023, 3029, 3030, 3032, 3033, 3036, 3038, 3041, 3042, 3044, 3053, 3057, 3067, 3070, 3072, 3074, 3084, 3088, 3090, 3094, 3106, 3108, 3111, 3120, 3123, 3132, 3515
Zero-point energy: 274.9 kcal/mol
Entropy at 298.15 K (vibrations below 60 cm^-1 counted as 60): 564.5 J/(mol K)
Rotational constants (GHz): 0.635, 0.238, 0.198

CC(C)[C@]12CS[C@H]1SCSCC[C@H]2S(=O)(=O)Nc1ccncn1, C14H21N3O2S4

Harmonic vibrations (cm^-1): 13, 29, 39, 56, 76, 106, 133, 149, 159, 169, 171, 180, 192, 196, 217, 230, 243, 267, 303, 315, 321, 328, 342, 344, 365, 379, 398, 405, 421, 463, 480, 531, 538, 548, 556, 606, 619, 651, 660, 679, 696, 712, 729, 747, 779, 788, 793, 809, 828, 853, 872, 881, 892, 911, 938, 955, 964, 979, 985, 986, 997, 1006, 1023, 1027, 1083, 1097, 1110, 1137, 1160, 1167, 1179, 1182, 1192, 1194, 1203, 1216, 1223, 1225, 1237, 1256, 1274, 1293, 1314, 1319, 1330, 1333, 1365, 1391, 1406, 1413, 1416, 1419, 1425, 1432, 1438, 1477, 1489, 1492, 1501, 1508, 1512, 1514, 1533, 1617, 1631, 3034, 3037, 3041, 3050, 3061, 3065, 3093, 3102, 3107, 3110, 3116, 3120, 3126, 3128, 3128, 3141, 3177, 3186, 3195, 3239, 3565
Zero-point energy: 220.9 kcal/mol
Entropy at 298.15 K (vibrations below 60 cm^-1 counted as 60): 645.7 J/(mol K)
Rotational constants (GHz): 0.289, 0.180, 0.143

CC(C)[C@]12CS[C@H]1SCSCC[C@@H]2S(=O)(=O)Nc1ccncn1, C14H21N3O2S4

Harmonic vibrations (cm^-1): 14, 32, 50, 71, 84, 93, 124, 134, 144, 158, 167, 183, 191, 215, 249, 260, 267, 292, 294, 305, 312, 318, 329, 333, 352, 368, 379, 392, 422, 457, 464, 502, 523, 551, 561, 596, 627, 638, 648, 681, 691, 698, 722, 744, 752, 770, 789, 814, 827, 843, 855, 873, 918, 926, 927, 954, 970, 979, 984, 998, 1005, 1010, 1023, 1066, 1076, 1102, 1108, 1121, 1150, 1155, 1162, 1178, 1184, 1195, 1204, 1214, 1218, 1226, 1230, 1260, 1268, 1292, 1311, 1317, 1341, 1350, 1355, 1387, 1393, 1400, 1409, 1419, 1420, 1423, 1437, 1478, 1479, 1492, 1505, 1507, 1513, 1520, 1527, 1617, 1631, 3019, 3034, 3038, 3048, 3060, 3063, 3080, 3089, 3092, 3106, 3110, 3119, 3125, 3127, 3128, 3135, 3170, 3186, 3194, 3241, 3590
Zero-point energy: 220.5 kcal/mol
Entropy at 298.15 K (vibrations below 60 cm^-1 counted as 60): 646.3 J/(mol K)
Rotational constants (GHz): 0.244, 0.188, 0.176